Bonds broken and formed, calculated (gas phase, 298.15 K, bond dissociation enthalpies in kJ/mol, ±2 kJ/mol):

C=CC(NC(C)=O)OC=CCC + hydrogen chloride (Cl) -> chloromethane (CCl) + C=CC(NC(C)=O)OC=CC
Broken: C-C in C=CC(NC(C)=O)OC=CCC 306.5, Cl-H in hydrogen chloride (Cl) 431.1
Formed: C-Cl in chloromethane (CCl) 349.7, C-H in C=CC(NC(C)=O)OC=CC 358.2
ΔH = 737.6 - 707.9 = 29.7 kJ/mol

C=Cc1cccnc1S + hydrogen peroxide (OO) -> C=C(O)c1cccnc1S + water (O)
Broken: C-H in C=Cc1cccnc1S 426.7, O-O in hydrogen peroxide (OO) 209.5
Formed: C-O in C=C(O)c1cccnc1S 420.3, H-O in water (O) 496.4
ΔH = 636.2 - 916.7 = -280.5 kJ/mol

C=CC(OC(=O)Cc1ccncc1)[N+](=O)[O-] + chlorine (ClCl) -> C=CC(OC(=O)CCl)[N+](=O)[O-] + Clc1ccncc1
Broken: C-C in C=CC(OC(=O)Cc1ccncc1)[N+](=O)[O-] 408.8, Cl-Cl in chlorine (ClCl) 242.0
Formed: C-Cl in C=CC(OC(=O)CCl)[N+](=O)[O-] 316.7, C-Cl in Clc1ccncc1 401.6
ΔH = 650.8 - 718.3 = -67.5 kJ/mol

O=C(O)CC#CCC(=O)O + chlorine (ClCl) -> O=C(O)CC#CCCl + O=C(O)Cl
Broken: C-C in O=C(O)CC#CCC(=O)O 337.1, Cl-Cl in chlorine (ClCl) 242.0
Formed: C-Cl in O=C(O)CC#CCCl 294.0, C-Cl in O=C(O)Cl 352.0
ΔH = 579.1 - 646.0 = -66.9 kJ/mol

CN(C)COC(=O)C(O)C(N)=O + hydrogen ([H][H]) -> formamide (NC=O) + CN(C)COC(=O)CO
Broken: C-C in CN(C)COC(=O)C(O)C(N)=O 307.2, H-H in hydrogen ([H][H]) 435.4
Formed: C-H in formamide (NC=O) 392.6, C-H in CN(C)COC(=O)CO 355.2
ΔH = 742.6 - 747.8 = -5.2 kJ/mol